Proton affinity by substituent, calculated (gas phase, 298.15 K, from a machine-learned potential, ±0.5 kcal/mol):

{"substituent": "bromo", "molecule": "CN(C)N1CCC(Br)CC1=O", "product": "CN(C)N1CCC(Br)CC1=[OH+]", "proton_affinity_kcal_per_mol": 217.1}
{"substituent": "cyano", "molecule": "CN(C)N1CCC(C#N)CC1=O", "product": "CN(C)N1CCC(C#N)CC1=[OH+]", "proton_affinity_kcal_per_mol": 219.2}
{"substituent": "nitro", "molecule": "CN(C)N1CCC([N+](=O)[O-])CC1=O", "product": "CN(C)N1CCC([N+](=O)[O-])CC1=[OH+]", "proton_affinity_kcal_per_mol": 222.6}
{"substituent": "mercapto", "molecule": "CN(C)N1CCC(S)CC1=O", "product": "CN(C)N1CCC(S)CC1=[OH+]", "proton_affinity_kcal_per_mol": 225.4}
{"substituent": "fluoro", "molecule": "CN(C)N1CCC(F)CC1=O", "product": "CN(C)N1CCC(F)CC1=[OH+]", "proton_affinity_kcal_per_mol": 225.5}
{"substituent": "vinyl", "molecule": "C=CC1CCN(N(C)C)C(=O)C1", "product": "C=CC1CCN(N(C)C)C(=[OH+])C1", "proton_affinity_kcal_per_mol": 227.9}
{"substituent": "H", "molecule": "CN(C)N1CCCCC1=O", "product": "CN(C)N1CCCCC1=[OH+]", "proton_affinity_kcal_per_mol": 228.8}
{"substituent": "hydroxy", "molecule": "CN(C)N1CCC(O)CC1=O", "product": "CN(C)N1CCC(O)CC1=[OH+]", "proton_affinity_kcal_per_mol": 229.1}
{"substituent": "methyl", "molecule": "CC1CCN(N(C)C)C(=O)C1", "product": "CC1CCN(N(C)C)C(=[OH+])C1", "proton_affinity_kcal_per_mol": 229.4}
{"substituent": "ethyl", "molecule": "CCC1CCN(N(C)C)C(=O)C1", "product": "CCC1CCN(N(C)C)C(=[OH+])C1", "proton_affinity_kcal_per_mol": 230.1}
{"substituent": "cyclopropyl", "molecule": "CN(C)N1CCC(C2CC2)CC1=O", "product": "CN(C)N1CCC(C2CC2)CC1=[OH+]", "proton_affinity_kcal_per_mol": 230.2}
{"substituent": "isopropyl", "molecule": "CC(C)C1CCN(N(C)C)C(=O)C1", "product": "CC(C)C1CCN(N(C)C)C(=[OH+])C1", "proton_affinity_kcal_per_mol": 230.3}